# Computed tautomers (isolated molecules, 298.15 K, from a machine-learned potential, ±3 kJ/mol)

tautomer A                            tautomer B                           ΔH (A to B) (kJ/mol)  ΔG (A to B) (kJ/mol)
COC(O)=CC(=O)N(C)Cc1ccccc1            COC(=O)CC(=O)N(C)Cc1ccccc1           -33.9                 -36.0
COC(=O)C=C(O)N(C)Cc1ccccc1            COC(=O)CC(=O)N(C)Cc1ccccc1           -21.4                 -24.7
CC(O)=Nc1cscc1C(N)=O                  CC(=O)Nc1cscc1C(N)=O                 -54.1                 -56.3
C=C(O)Nc1cscc1C(=N)O                  CC(=O)Nc1cscc1C(N)=O                 -165.8                -169.1
C=C(O)Nc1cscc1C(N)=O                  CC(=O)Nc1cscc1C(N)=O                 -111.9                -114.0
CC(O)=Nc1cscc1C(=N)O                  CC(=O)Nc1cscc1C(N)=O                 -106.8                -109.7
CN(Cc1ccc(Cl)cc1)C(O)=CB(O)O          CN(Cc1ccc(Cl)cc1)C(=O)CB(O)O         -70.2                 -73.0
C=C(O)OCS(=O)(=O)NCS                  CC(=O)OCS(=O)(=O)NCS                 -120.4                -120.3
C=C(O)OCOc1cccc(C(C)(C)C)c1           CC(=O)OCOc1cccc(C(C)(C)C)c1          -109.6                -111.8
c1c2nnnc-2n[nH]c1CC1CCCC2CCSCC2CN1    c1c(CC2CCCC3CCSCC3CN2)nnc2nn[nH]c12  -17.1                 -20.6
c1c(CC2CCCC3CCSCC3CN2)nnc2[nH]nnc12   c1c(CC2CCCC3CCSCC3CN2)nnc2nn[nH]c12  4.1                   3.2
c1c(CC2CCCC3CCSCC3CN2)nnc2n[nH]nc12   c1c(CC2CCCC3CCSCC3CN2)nnc2nn[nH]c12  -5.9                  -6.6
c1c(CC2CCCC3CCSCC3CN2)n[nH]c2nnnc1-2  c1c(CC2CCCC3CCSCC3CN2)nnc2nn[nH]c12  -47.8                 -47.7
OB(O)C(Br)Oc1nc(Oc2nnno2)n[nH]1       OB(O)C(Br)Oc1n[nH]c(Oc2nnno2)n1      -5.7                  -6.7
OB(O)C(Br)Oc1nnc(Oc2nnno2)[nH]1       OB(O)C(Br)Oc1n[nH]c(Oc2nnno2)n1      -32.6                 -31.3